# Bonds broken and formed (computed, isolated molecules, 298.15 K, bond dissociation enthalpies in kJ/mol, ±2 kJ/mol)

CCC(O)CC(=O)CF + F (hydrogen fluoride) -> CF (fluoromethane) + CC(O)CC(=O)CF
Broken: C-C in CCC(O)CC(=O)CF 380, F-H in F (hydrogen fluoride) 570
Formed: C-F in CF (fluoromethane) 461, C-H in CC(O)CC(=O)CF 424
ΔH = 950 - 885 = 65 kJ/mol

CC(=O)NCCCS + CCl (chloromethane) -> CNC(C)=O (N-methylacetamide) + SCCCCl
Broken: N-C in CC(=O)NCCCS 404, C-Cl in CCl (chloromethane) 350
Formed: N-C in CNC(C)=O (N-methylacetamide) 394, C-Cl in SCCCCl 358
ΔH = 754 - 752 = 2 kJ/mol